Computed bonds broken and formed (isolated molecules, 298.15 K, bond dissociation enthalpies in kcal/mol, machine-learned potential, ±0.5 kcal/mol)

CC(=O)OC1COOO1 + F -> CF + O=COC1COOO1: ΔH 22.0 kcal/mol
  broken: C-C in CC(=O)OC1COOO1 95.7, F-H in F 136.3
  formed: C-F in CF 110.3, C-H in O=COC1COOO1 99.7

CC(C)C1COOO1 + Cl -> CC(C)(Cl)C1COOO1 + [H][H]: ΔH 11.5 kcal/mol
  broken: C-H in CC(C)C1COOO1 97.9, Cl-H in Cl 103.0
  formed: C-Cl in CC(C)(Cl)C1COOO1 85.3, H-H in [H][H] 104.1